Dissociation curves (computed, gas phase, molecules kept rigid in the shapes that they have in contact, zero with the same shapes far apart, from a machine-learned potential, ±0.004 eV)

O=C=NCCCl and C#N, C···C:

distance (Å): energy (eV)
2.74: -0.106
2.94: -0.183
3.14: -0.200
3.34: -0.190
3.54: -0.169
3.84: -0.136
4.14: -0.108
4.64: -0.073
5.14: -0.052
6.14: -0.029
7.14: -0.018
9.14: -0.008

N#CC[SiH2]CF and CS, Si···S:

3.65: -0.159
3.85: -0.208
4.05: -0.221
4.25: -0.213
4.45: -0.195
4.75: -0.161
5.05: -0.128
5.55: -0.085
6.05: -0.056
7.05: -0.026
8.05: -0.013
10.05: -0.005

C=CC(=C)Br and C#N, Br···H:

2.47: -0.078
2.67: -0.128
2.87: -0.139
3.07: -0.133
3.27: -0.119
3.57: -0.097
3.87: -0.078
4.37: -0.053
4.87: -0.037
5.87: -0.019
6.87: -0.011
8.87: -0.004

C/C=C/CS and O=c1cccc[nH]1, S···H:

2.00: -0.190
2.20: -0.335
2.40: -0.369
2.60: -0.349
2.80: -0.308
3.10: -0.240
3.40: -0.180
3.90: -0.110
4.40: -0.069
5.40: -0.031
6.40: -0.015
8.40: -0.006

c1ccoc1 and CNC(C)=O, H···O:

1.83: -0.068
2.03: -0.161
2.23: -0.181
2.43: -0.171
2.63: -0.149
2.93: -0.114
3.23: -0.085
3.73: -0.052
4.23: -0.033
5.23: -0.015
6.23: -0.008
8.23: -0.003

C#CC(=O)OC and FC(F)F, O···H:

1.88: -0.102
2.08: -0.177
2.28: -0.193
2.48: -0.184
2.68: -0.165
2.98: -0.134
3.28: -0.106
3.78: -0.073
4.28: -0.050
5.28: -0.025
6.28: -0.014
8.28: -0.006